# Calculated geometry (gas phase, Å, at the energy minimum)

31
C11H17N3
H -1.1952 1.3750 -1.7853
H 2.7565 -1.3522 -0.7654
C -1.5367 0.4363 -1.3551
H 3.4680 1.5040 1.6089
H 0.8047 -0.8882 0.6989
H -4.9628 -1.1883 1.1555
H 1.0559 1.7213 0.9308
N -0.8151 0.1509 -0.0865
H -3.6354 0.0889 -1.8653
H -1.3268 -0.3742 -2.0656
H -0.9414 -1.4272 2.3799
C 2.8700 -0.2990 -1.0244
N -1.7509 -1.2032 1.8343
C -3.0604 -1.5350 2.1595
C -3.0590 -0.4612 0.1857
H 3.1967 -0.2470 -2.0608
H 0.3733 -1.3629 -0.9524
H 4.6150 -0.3129 0.3151
H -3.3868 1.4448 -0.7649
C 3.8647 0.3727 -0.0740
C 1.8936 1.5016 0.2716
C 0.4697 -0.5051 -0.2682
H 1.1799 0.9241 -1.6982
H 4.3802 1.1923 -0.5938
C -3.0478 0.4369 -1.0171
C 1.5363 0.4495 -0.7840
N 2.9929 0.8605 0.9910
C -1.7787 -0.5601 0.6379
C -3.8928 -1.0727 1.1661
H -3.2751 -2.1020 3.0469
H 2.2077 2.4322 -0.2210
SMILES: c1cc2c([nH]1)N(C[C@@H]1CCNC1)CC2